Computed conformers (gas phase, atoms numbered as in the SMILES, hydrogens last, ±0.004 eV)

Nc1ccc(CO/C=C\CO)cc1

conformer: shape, energy above the lowest (eV)
1: H14-N1-C2-C3 -27°; C4-C5-C6-O7 65°; C5-C6-O7-C8 67°; C6-O7-C8-C9 -126°; C8-C9-C10-O11 107°, 0.000
2: H14-N1-C2-C3 -158°; C4-C5-C6-O7 -66°; C5-C6-O7-C8 -68°; C6-O7-C8-C9 123°; C8-C9-C10-O11 -111°, 0.014
3: H14-N1-C2-C3 -26°; C4-C5-C6-O7 140°; C5-C6-O7-C8 -63°; C6-O7-C8-C9 162°; C8-C9-C10-O11 -36°, 0.042
4: H14-N1-C2-C3 157°; C4-C5-C6-O7 132°; C5-C6-O7-C8 -65°; C6-O7-C8-C9 -175°; C8-C9-C10-O11 120°, 0.052

NC[C@@H](OC(=O)O)[C@@H]1CCC[C@@H](S)C1

1: H15-N1-C2-C3 54°; N1-C2-C3-O4 -64°; C2-C3-O4-C5 -87°; C3-O4-C5-O6 -2°; O4-C5-O7-H20 180°; C3 on C8 axial; S13 on C12 equatorial, 0.000
2: H15-N1-C2-C3 173°; N1-C2-C3-O4 59°; C2-C3-O4-C5 -134°; C3-O4-C5-O6 -2°; O4-C5-O7-H20 -180°; C3 on C8 equatorial; S13 on C12 axial, 0.001
3: H15-N1-C2-C3 -179°; N1-C2-C3-O4 53°; C2-C3-O4-C5 -95°; C3-O4-C5-O6 -8°; O4-C5-O7-H20 179°; C3 on C8 axial; S13 on C12 equatorial, 0.018
4: H15-N1-C2-C3 59°; N1-C2-C3-O4 57°; C2-C3-O4-C5 -95°; C3-O4-C5-O6 -8°; O4-C5-O7-H20 179°; C3 on C8 equatorial; S13 on C12 axial, 0.057
5: H15-N1-C2-C3 56°; N1-C2-C3-O4 -67°; C2-C3-O4-C5 -85°; C3-O4-C5-O6 -2°; O4-C5-O7-H20 180°, 0.162